# Tautomers, calculated (gas phase, 298.15 K, ±0.013 to 0.04 eV)

tautomer A	tautomer B	ΔH (A to B) (eV)	ΔG (A to B) (eV)
[O-][N+](O)=CCB(O)O	O=[N+]([O-])CCB(O)O	-0.338	-0.342
OC(=Nc1cnco1)C1NCC2CCCCCCC21	O=C(Nc1cnco1)C1NCC2CCCCCCC21	-0.409	-0.426
OC(Nc1cnco1)=C1NCC2CCCCCCC12	O=C(Nc1cnco1)C1NCC2CCCCCCC21	-1.087	-1.049
O=C(O)C=CC(=CO)C(F)F	O=CC(C=CC(=O)O)C(F)F	-0.068	-0.081
O=CC(=CC=C(O)O)C(F)F	O=CC(C=CC(=O)O)C(F)F	-0.596	-0.582
O=CC(=CCC(=O)O)C(F)F	O=CC(C=CC(=O)O)C(F)F	0.077	0.097
CC(C)C(C)(C)C=C(N)O	CC(C)C(C)(C)CC(N)=O	-1.070	-1.076
CC(C)C(C)(C)CC(=N)O	CC(C)C(C)(C)CC(N)=O	-0.483	-0.512
N=c1cc([N+](=O)[O-])[nH]o1	Nc1cc([N+](=O)[O-])no1	-0.751	-0.766
N=C1CC([N+](=O)[O-])=NO1	Nc1cc([N+](=O)[O-])no1	-0.481	-0.480
C=C(O)Nc1cscc1C(C)C	CC(=O)Nc1cscc1C(C)C	-1.085	-1.095
CC(O)=Nc1cscc1C(C)C	CC(=O)Nc1cscc1C(C)C	-0.457	-0.477
C=C(O)OCC(CN)CCc1ccccc1	CC(=O)OCC(CN)CCc1ccccc1	-1.098	-1.148
C=C(O)P(C)C	CC(=O)P(C)C	-0.361	-0.380